# Calculated torsional profiles (gas phase, the rest relaxed at each angle, atoms numbered as in the SMILES, hydrogens last, from a machine-learned potential, ±0.1 kcal/mol)

## C1=C[C@@H](c2ccncc2)CO1

C2-C3-C4-C5 angle (degrees)  relative energy (kcal/mol)
0                            1.0
30                           0.2
60                           0.0
90                           0.9
120                          2.4
150                          2.3
180                          1.0
210                          0.2
240                          0.0
270                          0.7
300                          2.4
330                          2.2

## CC/C=C/Br

C1-C2-C3-C4 angle (degrees)  relative energy (kcal/mol)
0                            0.1
30                           1.3
60                           2.2
90                           0.9
120                          0.0
150                          1.0
180                          2.2
210                          1.0
240                          0.0
270                          0.9
300                          2.2
330                          1.3

## CC[C@@H](Cl)C1CCC1

C2-C3-C5-C6 angle (degrees)  relative energy (kcal/mol)
0                            5.1
30                           3.5
60                           0.1
90                           1.2
120                          4.7
150                          3.4
180                          0.6
210                          2.2
240                          5.8
270                          4.0
300                          1.8
330                          2.3

## CCS(N)(=O)=O

C1-C2-S3-N4 angle (degrees)  relative energy (kcal/mol)
0                            4.5
30                           2.4
60                           0.0
90                           1.6
120                          3.8
150                          1.9
180                          0.2
210                          1.9
240                          3.8
270                          1.6
300                          0.0
330                          2.4

## CC(=O)c1ccccn1

C1-C2-C4-C5 angle (degrees)  relative energy (kcal/mol)
0                            5.8
30                           6.2
60                           7.1
90                           7.0
120                          4.0
150                          1.1
180                          0.0
210                          1.1
240                          4.0
270                          7.0
300                          7.1
330                          6.2